Molecules in contact (calculated, gas phase, best geometry found, against the relaxed molecules far apart, from a machine-learned potential, ±0.004 eV):

| pair | interaction energy (eV) |
| --- | --- |
| O=CC/C=C/O with CC | -0.105 |
| CCCl with CSC | -0.174 |
| O=CC=S with c1ccccc1 | -0.220 |
| CBr with NC(N)=O | -0.249 |
| C=C(C)CSC with CNC(C)=O | -0.259 |
| OB(O)CCF with N | -0.302 |
| S[C@@H]1CCN=N1 with N#Cc1ccccc1 | -0.326 |
| CC/C=N/O with N | -0.372 |